Conformers, computed (isolated molecules, atoms numbered as in the SMILES, hydrogens last, ±0.004 eV):

**C=C[C@H](S)OC/C=C/c1ccncc1**

| conformer | shape | relative energy (eV) |
| --- | --- | --- |
| 1 | C1-C2-C3-S4 122°; C2-C3-S4-H19 -50°; C2-C3-O5-C6 -166°; C3-O5-C6-C7 -178°; O5-C6-C7-C8 2° | 0.000 |
| 2 | C1-C2-C3-S4 -111°; C2-C3-S4-H19 -53°; C2-C3-O5-C6 -168°; C3-O5-C6-C7 -179°; O5-C6-C7-C8 0° | 0.046 |
| 3 | C1-C2-C3-S4 -114°; C2-C3-S4-H19 74°; C2-C3-O5-C6 -168°; C3-O5-C6-C7 64°; O5-C6-C7-C8 -122° | 0.080 |
| 4 | C1-C2-C3-S4 -116°; C2-C3-S4-H19 74°; C2-C3-O5-C6 -157°; C3-O5-C6-C7 80°; O5-C6-C7-C8 6° | 0.083 |
| 5 | C1-C2-C3-S4 -119°; C2-C3-S4-H19 -59°; C2-C3-O5-C6 -79°; C3-O5-C6-C7 -81°; O5-C6-C7-C8 -8° | 0.094 |

**C=C[C@H](S)OC/C=C\c1ccncc1**

| conformer | shape | relative energy (eV) |
| --- | --- | --- |
| 1 | C1-C2-C3-S4 -109°; C2-C3-S4-H19 -52°; C2-C3-O5-C6 -166°; C3-O5-C6-C7 -179°; O5-C6-C7-C8 -95° | 0.000 |
| 2 | C1-C2-C3-S4 -15°; C2-C3-S4-H19 -55°; C2-C3-O5-C6 -164°; C3-O5-C6-C7 -179°; O5-C6-C7-C8 -97° | 0.020 |
| 3 | C1-C2-C3-S4 -115°; C2-C3-S4-H19 74°; C2-C3-O5-C6 -163°; C3-O5-C6-C7 179°; O5-C6-C7-C8 -94° | 0.059 |
| 4 | C1-C2-C3-S4 -114°; C2-C3-S4-H19 94°; C2-C3-O5-C6 -166°; C3-O5-C6-C7 74°; O5-C6-C7-C8 -115° | 0.071 |
| 5 | C1-C2-C3-S4 -121°; C2-C3-S4-H19 178°; C2-C3-O5-C6 -72°; C3-O5-C6-C7 -69°; O5-C6-C7-C8 -23° | 0.094 |

**F[C@H]1NCC[C@H]2CCC[C@@H]21**

| conformer | shape | relative energy (eV) |
| --- | --- | --- |
| 1 | F1 on C2 equatorial; C7 on C6 equatorial; C9 on C10 equatorial | 0.000 |
| 2 | F1 on C2 equatorial; C7 on C6 equatorial; C9 on C10 equatorial | 0.029 |
| 3 | differs in other angles | 0.056 |
| 4 | differs in other angles | 0.137 |

**F[C@H]1NCC[C@@H]2CCC[C@H]21**

| conformer | shape | relative energy (eV) |
| --- | --- | --- |
| 1 | F1 on C2 axial; C7 on C6 equatorial; C9 on C10 equatorial | 0.000 |
| 2 | F1 on C2 axial; C7 on C6 equatorial; C9 on C10 equatorial | 0.200 |
| 3 | differs in other angles | 0.341 |

**F[C@H]1NCC[C@@H]2CCC[C@@H]21**

| conformer | shape | relative energy (eV) |
| --- | --- | --- |
| 1 | F1 on C2 axial; C7 on C6 equatorial; C9 on C10 axial | 0.000 |
| 2 | F1 on C2 axial; C7 on C6 equatorial; C9 on C10 axial | 0.205 |
| 3 | F1 on C2 equatorial; C7 on C6 axial; C9 on C10 equatorial | 0.215 |

**CC(C)(C)[C@H](C=O)/C=C/Cc1ccccc1**

| conformer | shape | relative energy (eV) |
| --- | --- | --- |
| 1 | C1-C2-C5-C6 -49°; C2-C5-C6-O7 -92°; C2-C5-C8-C9 -102°; C8-C9-C10-C11 -115°; C9-C10-C11-C12 -114° | 0.000 |
| 2 | C1-C2-C5-C6 -174°; C2-C5-C6-O7 -15°; C2-C5-C8-C9 -119°; C8-C9-C10-C11 1°; C9-C10-C11-C12 -86° | 0.008 |
| 3 | C1-C2-C5-C6 -65°; C2-C5-C6-O7 99°; C2-C5-C8-C9 -123°; C8-C9-C10-C11 -120°; C9-C10-C11-C12 -131° | 0.010 |
| 4 | C1-C2-C5-C6 -174°; C2-C5-C6-O7 -15°; C2-C5-C8-C9 -118°; C8-C9-C10-C11 -114°; C9-C10-C11-C12 67° | 0.012 |
| 5 | C1-C2-C5-C6 65°; C2-C5-C6-O7 107°; C2-C5-C8-C9 -113°; C8-C9-C10-C11 122°; C9-C10-C11-C12 -61° | 0.020 |